One bond to hydrogen stretched or pressed: computed positions (bohr) and forces (hartree/bohr, ±0.00018); atoms in the order of the SMILES, hydrogens last

molecule,bond,relaxed length (bohr),length (bohr),"force on H, away from its neighbour (hartree/bohr)",energy above the relaxed shape (hartree)
C=CC/C=C\COC(F)(F)F,C3–H16,2.065,2.478,-0.0741,0.0189
CN(C)/C(CO)=N\O,C1–H10,2.062,2.474,-0.0756,0.0192

C=CC/C=C\COC(F)(F)F

atom,x (bohr),y (bohr),z (bohr),Fx (hartree/bohr),Fy (hartree/bohr),Fz (hartree/bohr)
C1,4.270,2.791,2.577,-0.0008,0.0001,-0.0003
C2,2.262,2.171,3.963,-0.0032,0.0018,0.0028
C3,-0.405,1.935,2.999,-0.0357,0.0337,0.0374
C4,-0.776,2.889,0.360,-0.0018,0.0027,0.0034
C5,-0.833,1.505,-1.747,-0.0002,-0.0009,0.0001
C6,-0.456,-1.278,-1.864,-0.0002,-0.0003,-0.0006
O7,-2.724,-2.352,-2.950,0.0001,0.0004,0.0000
C8,-2.603,-4.825,-3.426,0.0001,-0.0004,-0.0001
F9,-2.135,-6.196,-1.348,0.0000,0.0001,0.0000
F10,-0.789,-5.416,-5.091,0.0001,0.0001,0.0000
F11,-4.792,-5.560,-4.370,-0.0001,-0.0001,0.0000
H12,4.109,3.199,0.582,0.0000,0.0003,-0.0004
H13,6.126,2.904,3.418,-0.0001,-0.0004,0.0000
H14,2.513,1.773,5.958,-0.0001,-0.0002,-0.0006
H15,-1.003,-0.031,3.167,-0.0026,0.0019,0.0027
H16,-1.893,3.213,4.513,0.0442,-0.0387,-0.0452
H17,-0.977,4.917,0.164,0.0003,-0.0002,-0.0001
H18,-1.141,2.430,-3.546,0.0003,0.0001,0.0001
H19,-0.136,-2.109,-0.013,0.0001,-0.0001,0.0001
H20,1.134,-1.743,-3.091,-0.0002,0.0001,0.0004

CN(C)/C(CO)=N\O

atom,x (bohr),y (bohr),z (bohr),Fx (hartree/bohr),Fy (hartree/bohr),Fz (hartree/bohr)
C1,3.724,-0.140,0.343,0.0257,0.0064,0.0570
N2,1.028,0.107,0.794,0.0057,0.0019,0.0032
C3,0.376,2.116,2.542,-0.0006,0.0009,0.0004
C4,-0.785,-0.958,-0.707,0.0004,-0.0016,-0.0006
C5,-3.446,-1.129,0.302,-0.0004,0.0000,0.0002
O6,-4.833,1.136,-0.108,0.0000,0.0001,-0.0005
N7,-0.613,-1.916,-2.947,-0.0001,0.0004,0.0001
O8,1.772,-1.508,-4.101,0.0001,0.0000,0.0007
H9,4.155,-1.982,-0.430,0.0015,-0.0007,0.0028
H10,4.855,0.098,2.530,-0.0341,-0.0076,-0.0670
H11,4.450,1.305,-0.936,0.0018,0.0010,0.0043
H12,1.196,1.736,4.396,0.0003,-0.0005,-0.0007
H13,1.122,3.923,1.868,-0.0001,-0.0003,0.0001
H14,-1.653,2.312,2.720,-0.0004,0.0001,-0.0003
H15,-4.356,-2.728,-0.619,0.0001,0.0001,0.0000
H16,-3.439,-1.440,2.332,0.0000,0.0000,0.0001
H17,-4.881,1.407,-1.903,-0.0001,-0.0002,0.0003
H18,1.520,-2.301,-5.710,0.0001,0.0000,-0.0002